# Conformers (computed, gas phase, atoms numbered as in the SMILES, hydrogens last, machine-learned potential, ±0.1 kcal/mol)

## COc1ccc([SiH2]OCCC(C)=O)cc1

conformer	shape	ΔE (kcal/mol)
1	C1-O2-C3-C4 -180°; C5-C6-Si7-O8 86°; C6-Si7-O8-C9 36°; Si7-O8-C9-C10 106°; O8-C9-C10-C11 -71°	0.00
2	C1-O2-C3-C4 179°; C5-C6-Si7-O8 71°; C6-Si7-O8-C9 63°; Si7-O8-C9-C10 -163°; O8-C9-C10-C11 61°	1.19
3	C1-O2-C3-C4 0°; C5-C6-Si7-O8 -110°; C6-Si7-O8-C9 59°; Si7-O8-C9-C10 -167°; O8-C9-C10-C11 -179°	1.22
4	C1-O2-C3-C4 -1°; C5-C6-Si7-O8 -124°; C6-Si7-O8-C9 57°; Si7-O8-C9-C10 -173°; O8-C9-C10-C11 180°	1.24

## COc1ccc([SiH2]OCCCl)cc1

conformer	shape	ΔE (kcal/mol)
1	C1-O2-C3-C4 179°; C5-C6-Si7-O8 137°; C6-Si7-O8-C9 -57°; Si7-O8-C9-C10 156°; O8-C9-C10-Cl11 -69°	0.00
2	C1-O2-C3-C4 -1°; C5-C6-Si7-O8 -121°; C6-Si7-O8-C9 56°; Si7-O8-C9-C10 169°; O8-C9-C10-Cl11 180°	0.03
3	C1-O2-C3-C4 179°; C5-C6-Si7-O8 116°; C6-Si7-O8-C9 -57°; Si7-O8-C9-C10 169°; O8-C9-C10-Cl11 180°	0.10
4	C1-O2-C3-C4 0°; C5-C6-Si7-O8 53°; C6-Si7-O8-C9 61°; Si7-O8-C9-C10 121°; O8-C9-C10-Cl11 178°	0.56
5	C1-O2-C3-C4 180°; C5-C6-Si7-O8 130°; C6-Si7-O8-C9 -62°; Si7-O8-C9-C10 -134°; O8-C9-C10-Cl11 68°	0.75

## COc1ccc([SiH2]OCOc2ccccc2)cc1

conformer	shape	ΔE (kcal/mol)
1	C1-O2-C3-C4 -176°; C5-C6-Si7-O8 112°; C6-Si7-O8-C9 -72°; Si7-O8-C9-O10 50°; O8-C9-O10-C11 70°	0.00
2	C1-O2-C3-C4 1°; C5-C6-Si7-O8 114°; C6-Si7-O8-C9 -72°; Si7-O8-C9-O10 50°; O8-C9-O10-C11 69°	0.31
3	C1-O2-C3-C4 -3°; C5-C6-Si7-O8 92°; C6-Si7-O8-C9 -84°; Si7-O8-C9-O10 40°; O8-C9-O10-C11 78°	0.50
4	C1-O2-C3-C4 -179°; C5-C6-Si7-O8 95°; C6-Si7-O8-C9 -81°; Si7-O8-C9-O10 45°; O8-C9-O10-C11 77°	0.80

## COc1ccc([SiH2]OC[Si](C)(C)C)cc1

conformer	shape	ΔE (kcal/mol)
1	C1-O2-C3-C4 -179°; C5-C6-Si7-O8 -51°; C6-Si7-O8-C9 -58°; Si7-O8-C9-Si10 156°; O8-C9-Si10-C11 -61°	0.00
2	C1-O2-C3-C4 1°; C5-C6-Si7-O8 53°; C6-Si7-O8-C9 58°; Si7-O8-C9-Si10 -160°; O8-C9-Si10-C11 61°	0.15
3	C1-O2-C3-C4 -179°; C5-C6-Si7-O8 83°; C6-Si7-O8-C9 65°; Si7-O8-C9-Si10 -125°; O8-C9-Si10-C11 -59°	0.18
4	C1-O2-C3-C4 179°; C5-C6-Si7-O8 45°; C6-Si7-O8-C9 52°; Si7-O8-C9-Si10 116°; O8-C9-Si10-C11 56°	1.01
5	C1-O2-C3-C4 0°; C5-C6-Si7-O8 59°; C6-Si7-O8-C9 50°; Si7-O8-C9-Si10 112°; O8-C9-Si10-C11 -62°	1.09

## CP(C)CO[SiH2]C=O

conformer	shape	ΔE (kcal/mol)
1	C1-P2-C4-O5 52°; P2-C4-O5-Si6 -150°; C4-O5-Si6-C7 62°; O5-Si6-C7-O8 -4°	0.00
2	C1-P2-C4-O5 -51°; P2-C4-O5-Si6 -179°; C4-O5-Si6-C7 -62°; O5-Si6-C7-O8 3°	0.23
3	C1-P2-C4-O5 51°; P2-C4-O5-Si6 -180°; C4-O5-Si6-C7 180°; O5-Si6-C7-O8 180°	0.92
4	C1-P2-C4-O5 -179°; P2-C4-O5-Si6 -67°; C4-O5-Si6-C7 83°; O5-Si6-C7-O8 -173°	1.05

## CP(C)CO[SiH2]Oc1ccccc1

conformer	shape	ΔE (kcal/mol)
1	C1-P2-C4-O5 -50°; P2-C4-O5-Si6 -151°; C4-O5-Si6-O7 51°; O5-Si6-O7-C8 49°; Si6-O7-C8-C9 49°	0.00
2	C1-P2-C4-O5 -50°; P2-C4-O5-Si6 -174°; C4-O5-Si6-O7 54°; O5-Si6-O7-C8 64°; Si6-O7-C8-C9 -19°	0.31
3	C1-P2-C4-O5 -50°; P2-C4-O5-Si6 -174°; C4-O5-Si6-O7 -73°; O5-Si6-O7-C8 68°; Si6-O7-C8-C9 24°	1.82
4	C1-P2-C4-O5 72°; P2-C4-O5-Si6 -174°; C4-O5-Si6-O7 53°; O5-Si6-O7-C8 58°; Si6-O7-C8-C9 -1°	1.84
5	C1-P2-C4-O5 -175°; P2-C4-O5-Si6 -172°; C4-O5-Si6-O7 51°; O5-Si6-O7-C8 64°; Si6-O7-C8-C9 157°	1.97